Reaction thermochemistry (computed, gas phase, 298.15 K, from a machine-learned potential, ±3 kJ/mol)

| reaction | reaction enthalpy (kJ/mol) |
| --- | --- |
| COC(C)NC(=O)c1ccccc1 + methane (C) → COC(C)NC=O + toluene (Cc1ccccc1) | 35.9 |
| COC(C)NC(=O)c1ccccc1 + methane (C) → ethane (CC) + COCNC(=O)c1ccccc1 | 32.0 |
| C#Cc1cccc(CCS)c1 + methane (C) → C#Cc1cccc(CC)c1 + methanethiol (CS) | 17.9 |
| C#Cc1cccc(CCS)c1 + methane (C) → acetylene (C#C) + Cc1cccc(CCS)c1 | 33.6 |
| OCCC1CC2SNCC2S1 + hydrogen peroxide (OO) → O=S1C(CCO)CC2SNCC21 + water (O) | -224.4 |
| OCCC1CC2SNCC2S1 → C=CC1CC2SNCC2S1 + water (O) | 35.9 |
| C=CC(Br)CCc1ccccc1 + chlorine (ClCl) → C=CC(Br)CCc1ccc(Cl)cc1 + hydrogen chloride (Cl) | -123.2 |
| C=CC(Br)CCc1ccccc1 + hydrogen chloride (Cl) → C=CC(Cl)CCc1ccccc1 + hydrogen bromide (Br) | 10.1 |
| NCNC(=O)NCC(F)(F)F + chlorine (ClCl) → NC(Cl)NC(=O)NCC(F)(F)F + hydrogen chloride (Cl) | -136.6 |
| NCNC(=O)NCC(F)(F)F + chlorine (ClCl) → NCNC(=O)NC(Cl)C(F)(F)F + hydrogen chloride (Cl) | -114.1 |
| NCc1ccc2ccc(Br)nc2c1 + chlorine (ClCl) → NCc1cc(Cl)c2ccc(Br)nc2c1 + hydrogen chloride (Cl) | -122.0 |
| NCc1ccc2ccc(Br)nc2c1 + hydrogen chloride (Cl) → NCc1ccc2ccc(Cl)nc2c1 + hydrogen bromide (Br) | 2.6 |
| CN(C)c1ncc[nH]1 + chlorine (ClCl) → CN(CCl)c1ncc[nH]1 + hydrogen chloride (Cl) | -139.8 |
| CN(C)c1ncc[nH]1 + nitric acid (O[N+](=O)[O-]) → CN(C)c1ncc([N+](=O)[O-])[nH]1 + water (O) | -131.8 |
| CC(C)c1cc(CN)cc(C(=O)O)c1 → CC(C)c1cccc(CN)c1 + carbon dioxide (O=C=O) | -14.1 |
| CC(C)c1cc(CN)cc(C(=O)O)c1 + methanol (CO) → COC(=O)c1cc(CN)cc(C(C)C)c1 + water (O) | -19.6 |
| CC(=O)c1cncc(F)c1 + hydrogen ([H][H]) → CC(O)c1cncc(F)c1 | -54.5 |
| CC(=O)c1cncc(F)c1 + hydrogen cyanide (C#N) → CC(O)(C#N)c1cncc(F)c1 | -29.6 |
| CN(C)CC(=O)NO + methane (C) → CC(=O)NO + trimethylamine (CN(C)C) | 18.7 |
| CN(C)CC(=O)NO + water (O) → CN(C)CC(=O)O + hydroxylamine (NO) | 18.7 |
| NC(C(=O)OCBr)[N+](=O)[O-] + 3 hydrogen ([H][H]) → NC(N)C(=O)OCBr + 2 water (O) | -448.9 |
| NC(C(=O)OCBr)[N+](=O)[O-] + ammonia (N) → NCOC(=O)C(N)[N+](=O)[O-] + hydrogen bromide (Br) | -17.9 |
| c1cnc2c(c1)CCCN2 + chlorine (ClCl) → ClC1CNc2ncccc2C1 + hydrogen chloride (Cl) | -128.8 |
| c1cnc2c(c1)CCCN2 + nitric acid (O[N+](=O)[O-]) → O=[N+]([O-])c1ccnc2c1CCCN2 + water (O) | -117.4 |